Computed electron affinities of radicals (isolated molecules, 298.15 K, machine-learned potential, ±2 kJ/mol)

radical: anion | electron affinity (kJ/mol)
CC(C)(C)c1ccnc(C[NH])c1: CC(C)(C)c1ccnc(C[NH-])c1 | 100.3
[CH2]S(=O)(=O)c1cc(C(C)(C)C)ccn1: [CH2-]S(=O)(=O)c1cc(C(C)(C)C)ccn1 | 225.2
CC(C)(C)c1ccnc([S])c1: CC(C)(C)c1ccnc([S-])c1 | 248.3
CC(C)(C)c1ccnc(C([NH])=O)c1: CC(C)(C)c1ccnc(C([NH-])=O)c1 | 281.2
CC(C)c1cc(C([O])=O)ccn1: CC(C)c1cc(C(=O)[O-])ccn1 | 375.6